Conformers (calculated, isolated molecules, atoms numbered as in the SMILES, hydrogens last, from a machine-learned potential, ±0.1 kcal/mol):

FC(F)(F)c1cc(C2CC2)n[nH]1:

conformer,shape,ΔE (kcal/mol)
1,F1-C2-C5-C6 144°; C6-C7-C8-C9 -149°,0.00
2,F1-C2-C5-C6 61°; C6-C7-C8-C9 34°,0.29

OCCSSCc1ccccc1:

conformer,shape,ΔE (kcal/mol)
1,H13-O1-C2-C3 55°; O1-C2-C3-S4 -60°; C2-C3-S4-S5 -62°; C3-S4-S5-C6 -88°; S4-S5-C6-C7 60°,0.00
2,H13-O1-C2-C3 -44°; O1-C2-C3-S4 56°; C2-C3-S4-S5 65°; C3-S4-S5-C6 -93°; S4-S5-C6-C7 -51°,1.07
3,H13-O1-C2-C3 -43°; O1-C2-C3-S4 57°; C2-C3-S4-S5 64°; C3-S4-S5-C6 -94°; S4-S5-C6-C7 177°,1.95
4,H13-O1-C2-C3 57°; O1-C2-C3-S4 -60°; C2-C3-S4-S5 -70°; C3-S4-S5-C6 -86°; S4-S5-C6-C7 -63°,2.00
5,H13-O1-C2-C3 -58°; O1-C2-C3-S4 61°; C2-C3-S4-S5 71°; C3-S4-S5-C6 86°; S4-S5-C6-C7 -179°,2.06

CC[C@@H](Cl)CF:

conformer,shape,ΔE (kcal/mol)
1,C1-C2-C3-Cl4 65°; C2-C3-C5-F6 63°,0.00
2,C1-C2-C3-Cl4 -63°; C2-C3-C5-F6 59°,0.56
3,C1-C2-C3-Cl4 63°; C2-C3-C5-F6 173°,1.14
4,C1-C2-C3-Cl4 -65°; C2-C3-C5-F6 169°,1.83
5,C1-C2-C3-Cl4 -61°; C2-C3-C5-F6 -63°,2.80

OC[C@@H]1CC[C@H](c2ccccc2)C1:

conformer,shape,ΔE (kcal/mol)
1,H14-O1-C2-C3 179°; O1-C2-C3-C4 56°; C5-C6-C7-C8 122°,0.00
2,H14-O1-C2-C3 179°; O1-C2-C3-C4 -65°; C5-C6-C7-C8 122°,0.50
3,H14-O1-C2-C3 -61°; O1-C2-C3-C4 -179°; C5-C6-C7-C8 131°,0.74
4,H14-O1-C2-C3 180°; O1-C2-C3-C4 -64°; C5-C6-C7-C8 131°,0.80
5,H14-O1-C2-C3 -65°; O1-C2-C3-C4 -61°; C5-C6-C7-C8 131°,0.99

C=C[C@@H](CC(=O)O)N/C=C/CC:

conformer,shape,ΔE (kcal/mol)
1,C1-C2-C3-C4 113°; C2-C3-C4-C5 64°; C3-C4-C5-O6 13°; C4-C5-O7-H19 -178°; C2-C3-N8-C9 70°; hydrogen bond N8-H···O6 2.20 Å,0.00
2,C1-C2-C3-C4 1°; C2-C3-C4-C5 -176°; C3-C4-C5-O6 8°; C4-C5-O7-H19 -179°; C2-C3-N8-C9 -68°,0.46
3,C1-C2-C3-C4 114°; C2-C3-C4-C5 -176°; C3-C4-C5-O6 -7°; C4-C5-O7-H19 179°; C2-C3-N8-C9 60°; hydrogen bond N8-H···O6 2.21 Å,0.47
4,C1-C2-C3-C4 114°; C2-C3-C4-C5 -176°; C3-C4-C5-O6 -8°; C4-C5-O7-H19 179°; C2-C3-N8-C9 61°; hydrogen bond N8-H···O6 2.21 Å,0.52
5,C1-C2-C3-C4 -135°; C2-C3-C4-C5 61°; C3-C4-C5-O6 33°; C4-C5-O7-H19 -178°; C2-C3-N8-C9 166°; hydrogen bond N8-H···O6 2.28 Å,1.16

O=[N+]([O-])c1ccc(CSc2cccc3ccnnc23)cc1:

conformer,shape,ΔE (kcal/mol)
1,O1-N2-C4-C5 2°; C6-C7-C8-S9 -116°; C7-C8-S9-C10 45°; C8-S9-C10-C11 -128°,0.00
2,O1-N2-C4-C5 -179°; C6-C7-C8-S9 119°; C7-C8-S9-C10 -43°; C8-S9-C10-C11 131°,0.00
3,O1-N2-C4-C5 -173°; C6-C7-C8-S9 79°; C7-C8-S9-C10 59°; C8-S9-C10-C11 93°,2.28
4,O1-N2-C4-C5 2°; C6-C7-C8-S9 -100°; C7-C8-S9-C10 -171°; C8-S9-C10-C11 -124°,2.52